Conformers of CSc1ncc(C(C)C)cn1, computed (gas phase, atoms numbered as in the SMILES, hydrogens last, ±0.1 kcal/mol):

| conformer | shape | ΔE (kcal/mol) |
| --- | --- | --- |
| 1 | C1-S2-C3-N4 0°; C5-C6-C7-C8 -118° | 0.00 |
| 2 | C1-S2-C3-N4 -180°; C5-C6-C7-C8 -118° | 0.09 |
| 3 | C1-S2-C3-N4 0°; C5-C6-C7-C8 41° | 0.29 |